## Heats of reaction, computed (isolated molecules, 298.15 K, ±1.8 to 5 kJ/mol)

reaction                                                                                                                ΔH (kJ/mol)  ΔG (kJ/mol)  log10 K
CC(=O)NCC=C=CB(O)O + 1,3-butadiene (C=CC=C) ⇌ CC(=O)NCC=C1CC=CCC1B(O)O                                                  -187.4       -124.4       21.8
CC(=O)NCC=C=CB(O)O + hydrogen ([H][H]) ⇌ CC(=O)NCCC=CB(O)O                                                              -146.8       -108.3       19.0
CC(=O)NCC=C=CB(O)O + water (O) ⇌ CC(=O)NCCC(O)=CB(O)O                                                                   -111.4       -64.7        11.3
CC(=O)NCC=C=CB(O)O + water (O) ⇌ acetic acid (CC(=O)O) + NCC=C=CB(O)O                                                   38.9         31.7         -5.6
O=CC1CC2CCCCC2(C#Cc2cc3cnccc3s2)C1 + methanol (CO) ⇌ COC(O)C1CC2CCCCC2(C#Cc2cc3cnccc3s2)C1                              -46.0        7.4          -1.3
O=CC1CC2CCCCC2(C#Cc2cc3cnccc3s2)C1 + hydroxylamine (NO) ⇌ ON=CC1CC2CCCCC2(C#Cc2cc3cnccc3s2)C1 + water (O)               -48.2        -42.3        7.4
O=CC1CC2CCCCC2(C#Cc2cc3cnccc3s2)C1 + methane (C) ⇌ formaldehyde (C=O) + CC1CC2CCCCC2(C#Cc2cc3cnccc3s2)C1                50.8         44.2         -7.7
O=CC1CC2CCCCC2(C#Cc2cc3cnccc3s2)C1 + chlorine (ClCl) ⇌ O=CC1CC2(Cl)CCCCC2(C#Cc2cc3cnccc3s2)C1 + hydrogen chloride (Cl)  -132.6       -129.3       22.6
NC(=O)C=S + methane (C) ⇌ C=S + acetamide (CC(N)=O)                                                                     25.2         15.3         -2.7
NC(=O)C=S + methane (C) ⇌ CC=S + formamide (NC=O)                                                                       25.5         16.2         -2.8
NC(=O)C=S + water (O) ⇌ ammonia (N) + O=C(O)C=S                                                                         21.0         23.3         -4.1